## Computed heats of reaction (gas phase, 298.15 K, ±0.6 kcal/mol)

reaction,type,reaction enthalpy (kcal/mol)
COC(C)(O)OC(C)=O + ClCl (chlorine) = CC(=O)OC(C)(O)OCCl + Cl (hydrogen chloride),chlorination of a saturated carbon,-28.8
COC(C)(O)P(C)C + C (methane) = CC (ethane) + COC(O)P(C)C,exchange of groups with methane,5.6
COC(C)(O)S + ClCl (chlorine) = CC(O)(S)OCCl + Cl (hydrogen chloride),chlorination of a saturated carbon,-30.2
COC(C)(O)S(C)(=O)=O + C (methane) = CC (ethane) + COC(O)S(C)(=O)=O,exchange of groups with methane,8.7